**Geometry, calculated (isolated molecules, Å, at the energy minimum)**

29
C12H13FO3
C 1.1836 -0.3820 -0.0416
H -0.5609 0.0647 1.1378
C 0.4313 -0.3610 1.1288
C -3.4186 1.2293 -3.3929
F -4.5749 1.9912 -3.5283
C -0.5758 0.9361 -1.3562
C 2.9641 -1.4942 1.1590
C 2.0307 -2.0041 4.6260
H 2.6593 -2.4821 5.3691
O -2.8718 2.4163 -1.3789
H 1.8076 -0.9830 4.9382
H 3.0383 -0.9823 -0.9197
C 0.9243 -0.9027 2.3144
C 0.6942 0.1586 -1.3365
H 1.1012 -2.5648 4.5195
H -0.6210 0.9926 -3.4391
H 0.3126 -0.8772 3.2021
O 1.3224 -0.0321 -2.3649
O 2.7756 -2.0175 3.4217
H -3.6714 0.3399 -2.8178
H -3.7278 2.8331 -1.5064
C 2.4599 -0.9626 -0.0074
C -1.1204 1.2855 -2.5223
C -2.3883 2.0580 -2.6554
C 2.1957 -1.4679 2.3295
H -2.1918 2.9573 -3.2528
H 3.9482 -1.9381 1.1980
H -3.0749 0.9566 -4.3894
H -1.0515 1.2327 -0.4347
SMILES: COc1ccc(C(=O)/C=C/[C@H](O)CF)cc1

22
C8H12OS
C -0.2565 0.2588 0.4662
H -0.4981 0.4372 1.5153
C 0.6671 -2.2274 0.0432
H -1.2090 2.0294 -0.2586
H 1.1684 -2.9682 0.6678
O 0.1759 -2.7279 -2.2588
H -1.1931 -0.6762 -1.2268
C -0.2070 1.5925 -0.2709
C 0.7644 2.5595 0.3299
H 2.0764 -2.4883 -1.6435
C 0.4206 3.7229 0.8800
S 1.3750 -0.5864 0.4427
H -2.2601 -0.4900 0.1680
H 0.0580 1.3938 -1.3127
H 1.1596 4.3838 1.3086
C -1.2423 -0.7338 -0.1382
C 0.9993 -2.5119 -1.4036
H 1.8097 2.2677 0.3126
H -0.6126 4.0445 0.9103
H -1.0074 -2.2478 1.3816
C -0.8262 -2.1265 0.3135
H -1.3620 -2.9056 -0.2267
SMILES: C=CC[C@H]1CC[C@@H](C=O)S1

31
C9H10ClF8NO2
F -1.9610 0.3708 -3.0842
H -1.3670 2.5333 0.8539
C -2.2273 0.8011 -1.8049
H -0.6554 2.8009 2.4570
H 0.5934 0.8264 -1.8856
F 3.6052 -2.1022 -1.4138
O 1.9348 -0.9807 -0.6462
F -1.8283 -0.3995 1.8593
H -0.5109 -1.3919 -1.7026
F 3.8627 -1.0829 0.4658
C -0.4354 2.5922 1.4160
H -0.2201 2.2172 -1.1621
C 1.1238 -0.5264 0.4457
O 0.2336 1.3385 1.4077
C -0.0029 1.1589 -1.0298
C 2.9957 -1.7328 -0.3058
C -1.0205 -1.0265 -0.8058
Cl 2.3723 1.8695 -0.0194
N -1.2437 0.4156 -0.8833
H -1.9829 -1.5269 -0.7325
H 0.2089 3.3753 1.0157
F -3.4129 0.2472 -1.4796
H 1.6492 -0.6385 1.3914
H -2.3256 1.8840 -1.8423
C -0.9735 -1.4031 1.6985
F -1.7073 -2.5300 1.7062
F 2.6335 -2.8339 0.3678
C -0.1622 -1.3685 0.4095
F -0.1801 -1.4457 2.7740
H 0.1749 -2.3990 0.2979
C 0.8290 0.9576 0.2313
SMILES: CO[C@]1(Cl)CN(C(F)F)C[C@H](C(F)(F)F)[C@H]1OC(F)(F)F

31
C9H10ClF8NO2
C 1.0916 -0.4459 0.3856
F -0.5047 -3.3936 -1.9440
H 4.2668 -0.0824 -0.1952
H 0.6569 -0.2696 -1.6806
H 3.4435 -1.6064 0.2043
O 2.3236 0.1411 0.2570
C -1.2814 0.0913 0.9918
H 3.1780 -0.8252 -1.3800
H -2.7239 -0.8514 -0.2944
C -1.2754 -2.2949 -1.8058
O 0.1595 1.7112 -0.0445
F 1.9141 2.8748 0.7074
Cl 1.1536 -1.7473 1.6579
C 0.1407 0.6421 0.9130
C 0.6283 2.9045 0.3710
F -3.4541 0.4510 1.7709
H -1.2703 -0.7398 1.6958
F 0.4731 3.7569 -0.6250
N -0.8029 -1.5033 -0.7492
H -1.7351 0.3771 -1.1025
C 0.5691 -1.0492 -0.9146
C -2.2861 1.0738 1.5531
H -2.3089 -2.5890 -1.6415
H 0.4994 0.9863 1.8811
C 3.3543 -0.6545 -0.3186
C -1.7201 -0.4362 -0.3698
F -1.2180 -1.6548 -3.0221
F -0.0349 3.3636 1.4343
F -2.5400 2.0992 0.7392
H 1.1819 -1.8999 -1.1978
F -1.8785 1.5705 2.7233
SMILES: CO[C@]1(Cl)CN(C(F)F)C[C@H](C(F)(F)F)[C@@H]1OC(F)(F)F

31
C9H10ClF8NO2
F -2.0348 2.9524 -2.1235
F -1.9675 2.1604 1.6218
H 0.7239 0.8212 2.3560
N 1.5333 -0.0499 0.6473
C 0.5208 0.7834 1.2869
H 1.3340 0.8482 -1.2746
C -2.2621 1.7434 -1.6483
F 3.6966 -0.6822 0.5972
F -1.6852 0.6875 3.1602
C -0.0017 -0.8035 -1.0637
F -3.1263 0.3391 1.5981
F -3.2947 1.8014 -0.8071
H 1.7905 -2.6872 -0.1499
H 1.1544 -3.0412 -1.7853
O -1.1295 1.3291 -1.0435
H 2.9211 0.3627 2.1155
H 0.5267 1.8062 0.8959
H 2.1437 -0.7216 -1.2373
C -1.1408 0.0286 -0.4492
F -2.6352 0.9525 -2.6513
H 0.5457 -3.9349 -0.3770
C -0.8435 0.1418 1.0502
C 0.9118 -2.9754 -0.7249
C 2.8427 0.2707 1.0349
F 3.2941 1.4449 0.4857
C 1.3429 -0.1352 -0.7972
H -0.8180 -0.8768 1.4354
Cl -0.1820 -0.8797 -2.8582
H -2.0875 -0.4769 -0.6307
C -1.9177 0.8470 1.8481
O -0.1557 -2.0562 -0.5118
SMILES: CO[C@]1(Cl)CN(C(F)F)C[C@@H](C(F)(F)F)[C@H]1OC(F)(F)F